## Enthalpies of isomers (calculated, isolated molecules, 298.15 K)

### C12H16F3N7O (±1.4 kJ/mol)

isomer                                                ΔH relative to the lowest isomer listed (kJ/mol)
CC(C)(C)O[C@@H]([C@@H](Cc1cnnnc1)c1nn[nH]n1)C(F)(F)F  0.0
CC(C)(C)O[C@@H]([C@H](Cc1cnnnc1)c1nn[nH]n1)C(F)(F)F   1.2

### C7H7N7O4 (±3 kJ/mol)

isomer                            ΔH relative to the lowest isomer listed (kJ/mol)
Nc1nncnc1/C(=N\O)C(=O)NC(=O)NC=O  0.0
COc1nncnc1OC(=O)N(C)c1nnon1       266.1

### C11H12BClO3 (±3 kJ/mol)

isomer                              ΔH relative to the lowest isomer listed (kJ/mol)
C=C[C@@H](O/C=C\B(O)O)c1ccc(Cl)cc1  0.0
C=C[C@@H](O/C=C\c1ccc(Cl)cc1)B(O)O  14.5

### C4H2N4 (±1.5 kJ/mol)

isomer       ΔH relative to the lowest isomer listed (kJ/mol)
N#Cc1cncnn1  0.0
N#Cc1cnncn1  1.2
N#Cc1nccnn1  4.8

### C14H14N2O2 (±3 kJ/mol)

isomer                                       ΔH relative to the lowest isomer listed (kJ/mol)
CC(C)[C@@H]1C(=O)NC(=O)[C@H]1c1ccc(C#N)cc1   0.0
Nc1ccc(C[C@@H](C(=O)O)c2ccncc2)cc1           33.4
COc1ccc(-c2ccnc(CC(C)=O)n2)cc1               124.8
N[C@@H](Cc1ccccc1)c1ccc([N+](=O)[O-])cc1     336.8
O=[N+]([O-])c1ccc(-c2ccc(C3CCC3)[nH]2)cc1    416.6
C=C[C@@H](C#CC)N/C=C/c1ccc([N+](=O)[O-])cc1  617.4

### C13H20O3 (±3 kJ/mol)

isomer                                    ΔH relative to the lowest isomer listed (kJ/mol)
CO[C@@](O)(CC(C)(C)C)Oc1ccccc1            0.0
C=C[C@@H]1CC[C@@H](OC(=O)[C@H]2CCCOC2)C1  27.6
COC(CC(C)C)(OC)Oc1ccccc1                  51.3